Isomers, calculated (gas phase, 298.15 K):

C7H6N2O4 (±2 kJ/mol)

| isomer | relative enthalpy (kJ/mol) |
| --- | --- |
| O=C(O)N(C(=O)O)c1ccncc1 | 0 |
| CC(=O)Oc1nccc(C(=O)O)n1 | 42 |
| COC(=O)c1nccc(C(=O)O)n1 | 83 |
| COC(=O)c1ccnc(C(=O)O)n1 | 87 |
| NC(=O)c1cc(O)cc([N+](=O)[O-])c1 | 310 |
| O=C(O)Cc1ncccc1[N+](=O)[O-] | 333 |
| CC(=O)Oc1cccnc1ON=O | 356 |
| COC(=O)c1cncc([N+](=O)[O-])c1 | 380 |
| CC(=O)Oc1cccnc1[N+](=O)[O-] | 389 |
| COC(=O)c1cccnc1[N+](=O)[O-] | 396 |
| Cc1cc([N+](=O)[O-])cc([N+](=O)[O-])c1 | 621 |
| O=[N+]([O-])Cc1cccc([N+](=O)[O-])c1 | 626 |

C11H21NO (±1 kJ/mol)

| isomer | relative enthalpy (kJ/mol) |
| --- | --- |
| OCC[C@@H]1CCN[C@@H]2CCCC[C@@H]12 | 0 |
| OCC[C@@H]1CCN[C@@H]2CCCC[C@H]12 | 8 |
| OCC[C@@H]1CCN[C@H]2CCCC[C@H]12 | 10 |
| OCC[C@@H]1CCN[C@H]2CCCC[C@@H]12 | 31 |

C7H9NO2 (±0.8 kJ/mol)

| isomer | relative enthalpy (kJ/mol) |
| --- | --- |
| C#CCC(=O)/C=C\[C@@H](N)O | 0 |
| C#CCC(=O)/C=C/[C@@H](N)O | 4 |

C10H10N2O (±2 kJ/mol)

| isomer | relative enthalpy (kJ/mol) |
| --- | --- |
| Nc1ccc2ccc(CO)cc2n1 | 0 |
| COc1c[nH]c(-c2ccccc2)n1 | 71 |

C11H12ClNO (±1 kJ/mol)

| isomer | relative enthalpy (kJ/mol) |
| --- | --- |
| O=C1[C@@H](CCl)CC[C@@H]1c1ccncc1 | 0 |
| O=C1[C@@H](CCl)CC[C@H]1c1ccncc1 | 2 |

C5H9N3 (±0.8 kJ/mol)

| isomer | relative enthalpy (kJ/mol) |
| --- | --- |
| CN(C)/C=C/C=[N+]=[N-] | 0 |
| CN(C)/C=C\C=[N+]=[N-] | 8 |

C7H17NO (±1.7 kJ/mol)

| isomer | relative enthalpy (kJ/mol) |
| --- | --- |
| CN(C)CC(C)(C)CO | 0 |
| CN(C)C(C)(C)CCO | 5 |
| COC(C)(C)CN(C)C | 44 |
| CO[C@@H](C)CCN(C)C | 46 |
| COCC(C)(C)N(C)C | 57 |

C9H16N2O (±0.9 kJ/mol)

| isomer | relative enthalpy (kJ/mol) |
| --- | --- |
| NC(=O)[C@@]12CCCC[C@@H]1CCN2 | 0 |
| NC(=O)[C@@]12CCCC[C@H]1CCN2 | 18 |